One bond to hydrogen stretched or pressed, calculated positions (Å) and forces (kJ/mol/Å, ±0.9). Atoms in the order of the SMILES, hydrogens last

molecule,bond,relaxed length (Å),length (Å),"force on H, away from its neighbour (kJ/mol/Å)",energy above the relaxed shape (kJ/mol)
Cc1ccc(CCc2ccc(C#N)cc2)cc1,C1–H18,1.090,0.959,615.8,35.5

# Cc1ccc(CCc2ccc(C#N)cc2)cc1

atom,x (Å),y (Å),z (Å),Fx (kJ/mol/Å),Fy (kJ/mol/Å),Fz (kJ/mol/Å)
C1,1.111,-0.550,4.207,104.6,436.3,-376.6
C2,0.369,-0.781,2.921,0.7,7.6,-7.0
C3,1.028,-1.209,1.772,-0.9,0.8,-0.8
C4,0.331,-1.437,0.588,1.1,-2.5,-0.7
C5,-1.046,-1.248,0.521,-1.7,0.7,2.1
C6,-1.797,-1.425,-0.769,-1.3,0.8,0.8
C7,-2.051,-0.085,-1.484,2.0,-0.1,-1.6
C8,-0.769,0.607,-1.851,-1.5,-0.4,1.6
C9,-0.194,1.548,-0.995,1.6,0.1,-0.5
C10,1.020,2.143,-1.303,-2.4,-0.4,0.9
C11,1.680,1.798,-2.483,0.8,-0.3,-1.7
C12,2.936,2.409,-2.810,-8.3,-4.2,1.9
N13,3.949,2.899,-3.077,7.5,3.7,-1.6
C14,1.117,0.858,-3.349,2.3,-0.7,-3.0
C15,-0.098,0.272,-3.027,-0.1,2.5,2.1
C16,-1.708,-0.819,1.673,0.4,-1.4,-1.5
C17,-1.012,-0.588,2.852,1.5,-0.6,2.7
H18,0.944,-1.260,4.830,-109.5,-456.9,398.1
H19,2.185,-0.502,4.037,1.4,8.2,-6.4
H20,0.799,0.381,4.678,3.1,6.5,-7.6
H21,2.099,-1.361,1.797,-0.3,0.4,0.2
H22,0.868,-1.761,-0.295,-0.5,0.6,0.5
H23,-1.234,-2.082,-1.435,0.2,-0.6,-0.6
H24,-2.759,-1.903,-0.576,1.4,0.3,-0.8
H25,-2.639,-0.268,-2.384,-0.7,-0.2,-0.2
H26,-2.642,0.559,-0.831,-0.3,0.4,0.7
H27,-0.698,1.806,-0.073,0.2,0.1,-0.5
H28,1.461,2.871,-0.637,0.7,0.5,0.9
H29,1.631,0.598,-4.263,-1.2,0.5,1.8
H30,-0.534,-0.454,-3.700,-0.4,-1.4,-1.6
H31,-2.780,-0.665,1.646,-0.4,0.0,-0.3
H32,-1.547,-0.257,3.734,0.3,0.2,-1.6